## Computed conformers of C=C[C@H](OC(=O)CCO)P(C)C (gas phase, atoms numbered as in the SMILES, hydrogens last, ±0.4 kJ/mol)

| conformer | shape | ΔE (kJ/mol) |
| --- | --- | --- |
| 1 | C1-C2-C3-O4 5°; C2-C3-O4-C5 132°; C3-O4-C5-O6 1°; O4-C5-C7-C8 -168°; C5-C7-C8-O9 -64°; hydrogen bond O9-H···O6 2.13 Å | 0.0 |
| 2 | C1-C2-C3-O4 -124°; C2-C3-O4-C5 92°; C3-O4-C5-O6 2°; O4-C5-C7-C8 173°; C5-C7-C8-O9 63°; hydrogen bond O9-H···O6 2.14 Å | 5.5 |
| 3 | C1-C2-C3-O4 -139°; C2-C3-O4-C5 147°; C3-O4-C5-O6 -3°; O4-C5-C7-C8 -171°; C5-C7-C8-O9 -64°; hydrogen bond O9-H···O6 2.15 Å | 6.4 |
| 4 | C1-C2-C3-O4 14°; C2-C3-O4-C5 87°; C3-O4-C5-O6 1°; O4-C5-C7-C8 168°; C5-C7-C8-O9 64°; hydrogen bond O9-H···O6 2.13 Å | 7.9 |
| 5 | C1-C2-C3-O4 -130°; C2-C3-O4-C5 133°; C3-O4-C5-O6 0°; O4-C5-C7-C8 -38°; C5-C7-C8-O9 74° | 12.1 |